Computed geometry (isolated molecules, Å, at the energy minimum)

38
C15H20N2S
H 1.924 -2.894 1.835
H 0.922 -1.572 2.423
S -1.146 3.470 -1.064
H 3.449 -1.408 0.751
H -2.657 -3.206 -2.470
H 1.378 4.098 1.481
H 2.148 2.473 -0.508
H -0.537 -3.726 0.571
C 0.270 4.366 -0.351
H 1.042 4.465 -1.113
C 0.662 -1.946 0.334
C 0.716 3.515 0.833
C -0.764 -1.528 -2.001
H 0.388 0.278 -2.225
N -2.852 -4.142 -0.542
H -1.000 4.021 2.011
C -1.025 -2.658 -1.223
C 0.929 -0.836 -0.463
H 2.712 0.412 -0.548
H 2.981 -0.343 2.080
H -1.555 -4.525 -2.108
H -0.389 2.385 2.325
H -1.334 -1.367 -2.907
N 1.285 1.152 0.823
C -0.572 3.129 1.552
C -2.059 -3.659 -1.672
C 0.211 -0.607 -1.627
C 2.608 -0.894 1.218
H -3.388 -3.379 -0.148
H -2.564 2.742 0.751
C -0.311 -2.862 -0.039
H -3.514 -4.841 -0.852
C -1.522 2.579 0.489
C 1.516 -1.918 1.575
C 1.977 0.043 0.177
H -0.035 5.359 -0.026
C 1.460 2.306 0.332
H -1.351 1.517 0.325

Structure: NCc1ccc2c(c1)CC[C@@H]2/N=C/[C@@H]1CCSC1

38
C15H20N2S
C 1.772 -1.146 3.060
H -1.597 2.070 1.650
C -1.400 -0.541 -3.415
N -0.527 -0.038 -5.709
S 1.815 0.883 4.792
H -0.514 0.951 -5.492
C 1.637 -0.913 4.563
C -0.465 -1.331 -1.315
N 0.433 -0.069 1.337
H 2.418 -1.442 5.107
H 0.668 -1.224 4.951
C 2.676 1.130 3.198
C -2.108 1.878 -0.495
C -0.873 0.193 0.766
H 0.383 -0.390 -5.435
H 0.094 -2.071 -0.757
C -0.961 -0.197 -0.689
H -3.154 1.745 -0.208
H -2.455 1.332 -3.329
C -1.673 0.760 -1.407
C -0.689 -1.493 -2.680
H -0.428 -1.242 2.802
H 3.602 1.673 3.373
H -0.234 2.214 0.533
H 1.989 -2.203 2.876
H -1.658 -0.332 1.332
C -1.178 1.699 0.716
H 3.002 -0.211 1.531
C 0.482 -0.810 2.364
H -0.306 -2.370 -3.187
H -2.019 2.862 -0.954
H -2.526 -0.292 -5.216
H -1.560 -1.755 -5.167
H 3.856 -0.667 3.017
C -1.562 -0.696 -4.906
H 2.033 1.712 2.544
C -1.899 0.591 -2.766
C 2.928 -0.259 2.615

Structure: NCc1ccc2c(c1)CC[C@@H]2/N=C/[C@H]1CCSC1

38
C15H20N2S
H -3.407 0.941 -1.101
H 0.010 -5.428 -0.194
C 1.304 4.463 1.887
H 1.761 -2.564 1.282
C 0.000 2.238 -0.907
C -0.793 -0.718 0.069
N -0.896 1.374 -1.158
C -2.913 0.163 -0.522
C 0.617 2.648 0.402
C -2.687 -1.136 -1.314
N 1.734 -4.899 -1.219
H 1.349 -4.926 0.820
C 0.222 -3.309 -0.011
H 2.492 -4.230 -1.156
C -0.949 -2.996 -0.705
H -1.464 -3.770 -1.263
C 0.811 -4.695 -0.099
H 0.878 -0.257 1.352
H 2.404 1.393 0.540
H -3.540 -1.811 -1.270
H -0.608 4.396 0.856
H 1.570 5.515 1.939
H 0.805 4.180 2.813
C 0.437 4.140 0.678
H 2.541 2.746 -0.591
H 0.201 2.081 1.235
H -2.486 -0.916 -2.364
H -1.547 1.166 0.863
C 0.370 -1.012 0.766
C -1.453 -1.704 -0.661
H 1.257 -4.692 -2.089
H 0.405 2.769 -1.772
H 0.781 4.707 -0.190
C -1.512 0.605 -0.073
H -3.513 -0.051 0.363
C 2.131 2.432 0.369
C 0.866 -2.313 0.725
S 2.823 3.469 1.698

Structure: NCc1ccc2c(c1)CC[C@@H]2/N=C\[C@@H]1CCSC1

27
C11H15N
C -0.791 -1.311 2.002
H 3.285 -0.173 0.060
H -2.446 -0.157 -0.888
H 2.002 2.418 -2.242
H -2.838 -1.777 2.483
H -0.376 -2.309 2.152
N 2.673 0.695 -3.182
H -2.567 0.699 2.030
H 1.882 -1.370 1.693
H -2.406 -2.086 0.807
C 0.029 -0.583 0.963
C -0.567 0.259 0.019
C -2.771 -0.014 1.226
H 3.446 1.710 -1.546
C 0.243 0.933 -0.897
H -0.689 -0.788 2.958
H -3.850 -0.023 1.069
H -2.298 1.475 -0.275
C -2.066 0.433 -0.048
H -0.225 1.593 -1.621
C -2.267 -1.390 1.639
C 2.465 1.473 -1.957
H 3.101 -0.192 -2.946
H 1.774 0.466 -3.588
C 2.209 -0.050 0.040
C 1.626 0.791 -0.909
C 1.419 -0.723 0.958

Structure: NCc1ccc2c(c1)CCCC2

47
C18H23N3O3
C 2.960 -2.692 2.579
C -2.487 -0.498 -1.362
H -2.374 -1.382 -0.734
O -1.747 -3.296 2.592
H -0.789 -0.563 -2.687
H -2.821 2.103 -4.505
C 2.517 1.172 0.908
H 4.923 -0.922 2.096
C -1.878 0.644 -0.577
N -1.728 1.868 -1.307
O -0.391 1.926 1.192
O -0.553 0.167 -0.192
H -3.704 1.900 -2.131
N 2.260 3.531 1.424
H 4.650 1.335 1.138
C -2.264 1.594 -3.715
H 3.948 -3.037 2.857
H 1.587 2.598 -0.392
N -0.482 -3.941 2.609
C -2.673 2.189 -2.373
C 0.412 -1.787 1.868
C -1.864 -0.745 -2.737
H -3.576 -0.100 -3.847
H -0.412 -4.375 3.521
H -2.419 0.782 0.363
C 1.872 -3.491 2.781
H -1.206 1.819 -3.865
C 2.403 2.562 0.337
H 2.270 4.470 1.048
H 3.325 2.790 -0.198
C 1.533 -0.946 1.639
C 1.413 0.363 1.085
C 3.792 0.691 1.280
C 3.943 -0.560 1.812
H -1.630 2.630 -0.654
H 1.353 3.394 1.854
H 1.984 -4.479 3.208
H -2.206 -3.747 1.881
C 0.073 0.910 0.721
H -2.120 -0.240 -4.809
C -2.498 0.094 -3.841
H -3.560 -0.321 -1.463
H -0.580 -1.457 1.611
C 2.824 -1.401 2.008
C 0.582 -3.028 2.424
H -1.993 -1.798 -2.988
H -2.670 3.274 -2.461

Structure: NCc1ccc2ccc(NO)cc2c1C(=O)O[C@@H]1CCCCCN1

32
C17H13NO
H -4.148 -0.062 -3.621
C 2.273 1.725 2.137
C 0.897 3.512 1.124
H 1.362 -2.670 1.412
H -1.705 3.227 -1.024
H -2.110 -3.168 -1.410
C -1.394 0.610 -0.938
H 2.847 2.478 2.661
C -3.654 -3.125 -2.943
C -0.893 2.924 -0.378
C -2.748 -2.618 -2.077
C -2.051 -0.213 -1.536
C -2.812 -1.187 -2.229
C 0.776 -0.208 0.799
C -0.135 3.893 0.304
H 4.189 -1.923 1.387
C 0.452 1.158 0.615
H 3.300 -2.208 0.067
C 2.563 0.396 2.290
H -0.373 4.939 0.177
C -0.617 1.578 -0.235
H 0.187 -0.953 0.279
C 1.810 -0.596 1.614
H 1.484 4.253 1.651
C -3.761 -0.961 -3.181
H 3.374 0.093 2.942
C 2.185 -2.049 1.764
C 1.212 2.143 1.295
O -4.281 -2.129 -3.625
N 3.395 -2.450 1.045
H 2.334 -2.284 2.819
H -3.961 -4.125 -3.186

Structure: NCc1ccc2cccc(C#Cc3ccoc3)c2c1